Calculated heats of reaction (gas phase, 298.15 K, ±3 kJ/mol)

reaction,reaction enthalpy (kJ/mol),ΔG (kJ/mol),log10 K
C=C1CCC(C(C)=O)C(OC(C)=O)C1 + water (O) = CC(=O)OC1CC(CO)CCC1C(C)=O,-31,18,-3.1
CC(=O)OC1CC(CO)CCC1C + acetaldehyde (CC=O) = CC(=O)OC1CC(CO)CCC1C(C)=O + methane (C),-36,-25,4.4
CC(=O)OC1CC(C=O)CCC1C(C)=O + hydrogen ([H][H]) = CC(=O)OC1CC(CO)CCC1C(C)=O,-70,-34,6.0
CN=C(C)C1CCC(CO)CC1OC(C)=O + water (O) = CC(=O)OC1CC(CO)CCC1C(C)=O + methylamine (CN),5,-2,0.4
CC(=O)OC1(Cl)CC(CO)CCC1C(C)=O + hydrogen chloride (Cl) = CC(=O)OC1CC(CO)CCC1C(C)=O + chlorine (ClCl),111,105,-18.4
CC(=O)OC1CC(CO)CCC1C(C)O = CC(=O)OC1CC(CO)CCC1C(C)=O + hydrogen ([H][H]),65,25,-4.4
CC(=O)OC1CC(CO)CCC1C(C)=NO + water (O) = CC(=O)OC1CC(CO)CCC1C(C)=O + hydroxylamine (NO),44,40,-7.1
CC(=O)OC1CC(CO)CCC1C(C)(O)O = CC(=O)OC1CC(CO)CCC1C(C)=O + water (O),27,-28,5.0
COC(O)c1ccc(SC)cc1C(N)=O = CSc1ccc(C=O)c(C(N)=O)c1 + methanol (CO),42,-11,2.0
CSc1ccc(C(O)O)c(C(N)=O)c1 = CSc1ccc(C=O)c(C(N)=O)c1 + water (O),24,-22,3.9
CSc1ccc(C=O)c(C(=O)O)c1 + ammonia (N) = CSc1ccc(C=O)c(C(N)=O)c1 + water (O),-11,-8,1.5
CSc1ccc(C=O)c(C)c1 + formamide (NC=O) = CSc1ccc(C=O)c(C(N)=O)c1 + methane (C),-27,-14,2.4
CSc1cc(C(N)=O)c(C=O)cc1[N+](=O)[O-] + water (O) = CSc1ccc(C=O)c(C(N)=O)c1 + nitric acid (O[N+](=O)[O-]),89,87,-15.3
formaldehyde (C=O) + CSc1ccc(C)c(C(N)=O)c1 = CSc1ccc(C=O)c(C(N)=O)c1 + methane (C),-54,-44,7.7
CSc1ccc(C(O)C#N)c(C(N)=O)c1 = CSc1ccc(C=O)c(C(N)=O)c1 + hydrogen cyanide (C#N),57,9,-1.7
CSc1ccc(C(=O)O)c(C(N)=O)c1 + water (O) = CSc1ccc(C=O)c(C(N)=O)c1 + hydrogen peroxide (OO),356,351,-61.5